## Geometry, calculated (isolated molecules, Å, at the energy minimum)

### C=C[C@@]1(Br)[C@@H](Br)C[C@]2(Br)[C@@H](CSC)CNC[C@@H]12, C12H18Br3NS

35
C=C[C@@]1(Br)[C@@H](Br)C[C@]2(Br)[C@@H](CSC)CNC[C@@H]12
Br -0.33 2.23 -0.80
H 2.15 1.33 -2.01
Br -2.76 -1.54 2.08
H 1.25 0.01 -2.74
C -0.59 -0.10 0.97
C -0.13 0.28 -0.44
H -0.32 -1.16 1.03
H -1.23 -0.06 -2.31
H 2.15 1.65 0.42
H -0.81 -1.50 -1.37
C -2.69 1.25 1.46
H 3.79 -2.83 -2.85
C -2.13 -0.05 0.96
H 3.17 0.21 0.51
H -3.59 0.68 3.29
S 3.52 -0.56 -2.28
H 2.50 -2.67 -1.66
C -2.47 -0.41 -0.53
N 1.59 0.16 1.86
H -2.47 2.09 0.81
C 1.35 -0.08 -0.58
H 2.19 -2.25 -3.36
C 0.21 0.58 2.06
H -0.13 0.24 3.04
H -2.97 -1.37 -0.56
H -3.65 2.47 2.85
H 2.18 0.52 2.60
H 1.38 -1.16 -0.44
H 0.07 1.67 2.01
C 2.14 0.56 0.57
C -3.34 1.47 2.60
Br -3.77 0.77 -1.37
C 1.94 0.26 -1.94
C 2.93 -2.24 -2.56
C -1.14 -0.45 -1.31

Rotational constants (GHz): 0.297, 0.156, 0.135

### C=C[C@@]1(Br)[C@H](Br)C[C@@]2(Br)[C@@H](CSC)CNC[C@@H]12, C12H18Br3NS

35
C=C[C@@]1(Br)[C@H](Br)C[C@@]2(Br)[C@@H](CSC)CNC[C@@H]12
N -0.01 -2.26 -0.06
H 3.07 -0.55 -4.83
C 2.50 -0.09 -4.03
C -0.11 0.58 -0.51
C 1.00 -0.33 -1.06
C -2.68 -0.03 3.45
H 2.09 1.43 -1.73
H -3.41 -0.56 4.05
H 1.61 -1.20 0.83
H -1.85 -2.10 0.90
H -0.22 0.60 2.44
Br -0.82 2.92 2.88
C 0.31 1.58 0.59
H 0.23 2.60 0.24
H -1.85 0.43 3.96
H -3.71 -0.39 1.66
C -2.84 0.06 2.13
H 0.63 -0.74 -2.00
H 1.51 -0.54 -4.01
H 2.88 0.55 -0.42
C -0.64 1.34 1.76
H -2.07 -0.39 -0.70
S 3.39 -0.41 -2.50
Br -0.70 1.61 -2.11
Br -3.04 2.16 0.36
H 1.34 1.42 0.90
C 2.30 0.43 -1.34
C -1.92 0.75 1.17
H -0.53 -1.31 1.75
C -1.34 -0.18 0.08
C -0.94 -1.51 0.76
H 0.14 -3.17 0.35
C 1.24 -1.53 -0.16
H 2.01 -2.15 -0.61
H 2.41 0.98 -4.20

Rotational constants (GHz): 0.349, 0.147, 0.138

### C=C[C@@]1(Br)[C@H](Br)C[C@@]2(Br)[C@@H](CSC)CNC[C@H]12, C12H18Br3NS

35
C=C[C@@]1(Br)[C@H](Br)C[C@@]2(Br)[C@@H](CSC)CNC[C@H]12
H 1.32 -1.28 -2.43
C 0.56 -2.35 0.16
H 3.01 -1.20 -0.66
C -0.69 -0.71 1.59
C 0.37 -0.99 -0.52
H 1.05 1.50 0.59
S -0.39 2.69 2.01
H -1.96 4.42 2.35
Br -1.28 -3.48 2.25
C 0.11 2.03 0.41
H 1.20 -0.38 -0.14
C -0.81 1.25 -1.81
C 0.41 -0.83 -2.02
C -0.06 -2.12 1.59
N 0.42 0.61 -2.27
H -1.93 1.52 -0.01
Br -0.25 -3.80 -0.89
C 3.07 -2.13 -0.12
H 0.75 -2.17 2.31
H -0.78 2.30 -2.09
H 0.54 0.78 -3.26
H -1.09 4.67 0.82
C -0.94 1.15 -0.28
H 4.05 -2.53 0.05
H -1.61 -0.65 2.16
H -1.70 0.80 -2.27
H 0.36 2.87 -0.24
C -0.85 -0.33 0.12
Br -2.55 -1.17 -0.49
H 2.11 -3.73 0.84
C 1.99 -2.78 0.31
C -1.58 3.93 1.46
H 0.03 -0.02 2.05
H -2.41 3.47 0.93
H -0.45 -1.34 -2.47

Rotational constants (GHz): 0.313, 0.172, 0.157

### C=C[C@@]1(Br)[C@@H](F)C[C@@]2(OC(F)(F)F)COC[C@@H]21, C10H11BrF4O2

28
C=C[C@@]1(Br)[C@@H](F)C[C@@]2(OC(F)(F)F)COC[C@@H]21
F -1.28 -2.29 2.41
H -2.35 0.82 -0.01
H 1.87 0.84 1.48
O 2.26 -1.12 0.87
F -2.16 0.52 -1.97
F -2.53 -0.56 2.19
C -0.02 -0.90 0.47
Br -0.46 2.63 0.79
F -1.10 -0.64 3.79
H 2.87 0.65 0.02
C -1.25 -1.04 -0.40
C 0.75 0.19 -0.25
H 2.00 1.38 -2.22
C 1.17 1.99 -2.53
O -0.35 -0.37 1.78
C -0.27 1.26 -0.62
H 0.95 -2.58 1.49
H -0.79 2.66 -2.22
C -1.29 -0.96 2.52
H 1.30 2.59 -3.42
H -0.97 -1.52 -1.34
C 2.01 0.27 0.57
C -1.61 0.43 -0.71
H 1.01 -0.27 -1.21
H -2.08 -1.58 0.03
C 0.01 2.02 -1.87
C 1.09 -1.92 0.64
H 1.21 -2.51 -0.27

Rotational constants (GHz): 0.514, 0.319, 0.292

### C=C[C@@]1(Br)[C@@H]2COC[C@]2(OC(F)(F)F)C[C@@H]1F, C10H11BrF4O2

28
C=C[C@@]1(Br)[C@@H]2COC[C@]2(OC(F)(F)F)C[C@@H]1F
C -1.46 -1.84 0.74
O 2.73 0.48 -0.17
H 1.86 2.08 -1.08
H 2.87 -1.42 0.58
H -2.19 -2.08 1.50
Br 0.44 -2.16 2.74
C 0.40 0.59 -0.39
H 1.63 2.00 0.69
H -1.66 0.24 2.28
H 2.25 -0.21 1.72
F -0.25 1.20 -3.76
C -0.81 1.08 0.43
C -0.73 0.28 1.72
H -2.61 -2.71 -0.78
C 1.68 1.42 -0.24
H -0.80 2.15 0.62
C -0.26 -1.10 1.25
C 0.80 -0.79 0.20
O 0.11 0.37 -1.80
F 0.22 0.87 2.55
F -1.90 1.12 -2.39
C -0.57 1.29 -2.48
H 0.82 -1.53 -0.59
H -1.02 -1.97 -1.34
H -1.74 0.82 -0.08
C -1.70 -2.19 -0.53
F -0.33 2.55 -2.07
C 2.24 -0.54 0.68

Rotational constants (GHz): 0.724, 0.241, 0.219

### C=C[C@@]1(Br)[C@@H](O)C[C@@H](NC)N[C@@]1(N)C(F)(F)F, C9H15BrF3N3O

32
C=C[C@@]1(Br)[C@@H](O)C[C@@H](NC)N[C@@]1(N)C(F)(F)F
N 1.44 -0.33 1.65
H 1.62 0.48 2.24
C 0.93 3.60 -0.62
H -2.00 -0.61 -0.70
C 0.77 1.18 -0.73
H -2.20 -3.48 0.33
H 2.02 3.58 -0.54
F -0.53 0.75 3.22
H 1.26 0.11 -2.54
H 0.69 2.45 -2.29
C 0.74 -1.30 -1.04
C -1.64 -1.52 -0.23
H 0.51 3.63 0.38
H 0.63 4.50 -1.14
Br 0.36 -3.16 1.01
C 0.55 0.05 -1.72
N 0.39 2.44 -1.33
H -1.02 1.21 0.22
H -0.46 0.11 -2.14
H -3.50 -2.44 -0.49
H 0.61 -3.14 -1.60
C -0.20 -1.45 0.19
C -2.48 -2.54 -0.12
C 0.08 -0.24 1.16
N -0.05 1.02 0.47
F -2.15 0.22 1.93
H 1.76 -1.37 -0.67
F -1.06 -1.31 2.98
O 0.49 -2.28 -2.01
C -0.93 -0.16 2.33
H 1.81 1.17 -0.40
H 1.58 -1.17 2.19

Rotational constants (GHz): 0.501, 0.336, 0.258